Tautomeric equilibria (computed, isolated molecules, 298.15 K, ±1.5 kJ/mol):

tautomer A           tautomer B           ΔH (A to B) (kJ/mol)  ΔG (A to B) (kJ/mol)  B at equilibrium (%)
N#CCSCC(=O)O         N#CCSC=C(O)O         95.9                  93.7                  <1
N#CCSCC(N)=O         N#CCSC=C(N)O         69.8                  70.4                  <1
N#CCSCC(N)=O         N#CCSCC(=N)O         47.6                  49.5                  <1
N#CCSCC=O            N#CCSC=CO            19.8                  19.9                  <1
N#Cc1ccc(CSCC=O)cc1  N#Cc1ccc(CSC=CO)cc1  24.5                  24.9                  <1
NC(=O)CSCC(F)(F)F    N=C(O)CSCC(F)(F)F    47.1                  48.9                  <1
NC(=O)CSCC(F)(F)F    NC(O)=CSCC(F)(F)F    68.4                  69.8                  <1
NC(=O)CSCC1CC1       N=C(O)CSCC1CC1       51.2                  52.1                  <1
NC(=O)CSCC1CC1       NC(O)=CSCC1CC1       89.5                  87.9                  <1
NC(=O)CSCC=O         N=C(O)CSC=CO         89.4                  85.9                  <1
NC(=O)CSCC=O         NC(O)=CSCC=O         84.5                  80.8                  <1
NC(=O)CSCC=O         NC(O)=CSC=CO         104.1                 105.4                 <1
NC(=O)CSCC=O         NC(=O)CSC=CO         26.0                  24.8                  <1
NC(=O)CSCF           NC(O)=CSCF           69.0                  69.6                  <1
NC(=O)CSCF           N=C(O)CSCF           48.8                  49.9                  <1